# Reaction enthalpies from bond strengths, calculated (gas phase, 298.15 K, bond dissociation enthalpies in kcal/mol, ±0.5 kcal/mol)

CCOc1cccc(C)c1 + hydrogen fluoride, F → Cc1cccc(OCF)c1 + methane, C: ΔH 4.8 kcal/mol
  broken: C-C in CCOc1cccc(C)c1 88.7, F-H in hydrogen fluoride, F 136.3
  formed: C-F in Cc1cccc(OCF)c1 115.5, C-H in methane, C 104.7

CCOc1cccc(CC)c1 + hydrogen fluoride, F → CCc1cccc(OCF)c1 + methane, C: ΔH 4.8 kcal/mol
  broken: C-C in CCOc1cccc(CC)c1 88.7, F-H in hydrogen fluoride, F 136.3
  formed: C-F in CCc1cccc(OCF)c1 115.5, C-H in methane, C 104.7

CCOc1cccc(CN)c1 + hydrogen chloride, Cl → NCCl + CCOc1ccccc1: ΔH 4.0 kcal/mol
  broken: C-C in CCOc1cccc(CN)c1 95.2, Cl-H in hydrogen chloride, Cl 103.0
  formed: C-Cl in NCCl 81.9, C-H in CCOc1ccccc1 112.3